Heats of reaction, calculated (gas phase, 298.15 K, ±2 kJ/mol)

| reaction | type | reaction enthalpy (kJ/mol) | Gibbs energy of reaction (kJ/mol) | log10 K |
| --- | --- | --- | --- | --- |
| C=CCC(=O)CCO -> C=CCC(=O)CC=O + hydrogen, [H][H] | loss of hydrogen from the alcohol | 88.6 | 49.0 | -8.6 |
| C=CCC(=O)CCO + water, O -> O=C(CCO)CCCO | addition of water to the C=C bond | -42.2 | 5.0 | -0.9 |
| FC(Cl)c1ccco1 + nitric acid, O[N+](=O)[O-] -> O=[N+]([O-])c1coc(C(F)Cl)c1 + water, O | nitration of the aromatic ring with nitric acid | -107.0 | -101.3 | 17.7 |
| FC(Cl)c1ccco1 + chlorine, ClCl -> FC(Cl)c1cc(Cl)co1 + hydrogen chloride, Cl | chlorination of the aromatic ring | -106.0 | -103.9 | 18.2 |
| [SiH3]C1C=CC=C1 + hydrogen chloride, Cl -> [SiH3]C1C=CCC1Cl | addition of hydrogen chloride to the C=C bond | -26.7 | 17.2 | -3.0 |
| [SiH3]C1C=CC=C1 + bromine, BrBr -> [SiH3]C1C=CC(Br)C1Br | addition of bromine to the C=C bond | -86.1 | -40.5 | 7.1 |
| C=CCCCC(F)Cl + methane, C -> ethylene, C=C + CCCCC(F)Cl | exchange of groups with methane | 20.2 | 14.5 | -2.5 |
| C=CCCCC(F)Cl + methane, C -> propene, C=CC + CCCC(F)Cl | exchange of groups with methane | 9.3 | -0.4 | 0.1 |
| NCNC(=O)C(N)C=O + water, O -> NC(C=O)C(=O)O + NCN | hydrolysis of the C(=O)-N bond | 39.7 | 37.2 | -6.5 |
| NCNC(=O)C(N)C=O + methane, C -> CC(N)C=O + NCNC=O | exchange of groups with methane | 47.5 | 35.7 | -6.3 |
| COc1ccc(C)o1 + chlorine, ClCl -> COc1ccc(CCl)o1 + hydrogen chloride, Cl | chlorination of a saturated carbon | -110.1 | -108.7 | 19.0 |
| C=CCC=CC(=O)O -> C=CCC=C + carbon dioxide, O=C=O | loss of carbon dioxide | -15.5 | -58.2 | 10.2 |
| C=CCC=CC(=O)O + hydrogen, [H][H] -> C=CCCCC(=O)O | hydrogenation of the C=C bond | -117.3 | -80.2 | 14.0 |